## Proton affinities (computed, gas phase, 298.15 K, from a machine-learned potential, ±0.02 eV)

### N#Cc1ccc(C2CC2)nn1

ion formed: atom; proton affinity (eV)
N#Cc1ccc(C2CC2)[nH+]n1: N; 9.278
N#Cc1ccc(C2CC2)n[nH+]1: N; 9.158
[NH+]#Cc1ccc(C2CC2)nn1: N; 8.276

### O=CCC(=O)C=CCC(=O)O

O=CCC(=O)C=CCC(O)=[OH+]: O; 9.157
O=CCC(=[OH+])C=CCC(=O)O: O; 9.063

### C=CCC(C)CC(C)=O

C=CCC(C)CC(C)=[OH+]: O; 8.926

### CC(CC=O)c1ccc(C#N)cc1

CC(CC=O)c1ccc(C#[NH+])cc1: N; 8.619
CC(CC=[OH+])c1ccc(C#N)cc1: O; 8.281

### NC(=O)c1cc(S)cc(CO)c1

NC(=[OH+])c1cc(S)cc(CO)c1: O; 9.333
NC(=O)c1cc([SH2+])cc(CO)c1: S; 8.226
NC(=O)c1cc(S)cc(C[OH2+])c1: O; 8.204

### CSC1CCN(C#N)C(=O)C1

CSC1CCN(C#N)C(=[OH+])C1: O; 8.739
CSC1CCN(C#[NH+])C(=O)C1: N; 8.694
C[SH+]C1CCN(C#N)C(=O)C1: S; 8.255

### C#CCCCC(=O)OC

C#CCCCC(=[OH+])OC: O; 8.898
C#CCCCC(=O)[OH+]C: O; 8.137